## Calculated bonds broken and formed (isolated molecules, 298.15 K, bond dissociation enthalpies in kJ/mol, from a machine-learned potential, ±2 kJ/mol)

Oc1ccncc1Br + C → CBr + Oc1ccncc1: ΔH 20.2 kJ/mol
  broken: Br-C in Oc1ccncc1Br 351.8, C-H in C 438.0
  formed: Br-C in CBr 293.5, C-H in Oc1ccncc1 476.1